Geometry (calculated, gas phase, Å, at the energy minimum):

**O=C(O)C(=O)/C=C\[C@H](O)C1CC1, C8H10O4**

22
O=C(O)C(=O)/C=C\[C@H](O)C1CC1
O 3.4720 -2.2800 1.2772
C 2.9347 -1.2702 1.6339
O 3.4114 -0.4643 2.5786
C 1.6104 -0.7547 1.0364
O 1.1972 0.3154 1.4527
C 0.9894 -1.6110 0.0296
C -0.2545 -1.4599 -0.4521
C -1.2487 -0.3882 -0.1377
O -2.5058 -1.0536 -0.0639
C -1.2565 0.6563 -1.2232
C -1.8413 2.0067 -0.9008
C -0.3610 1.8529 -1.1147
H 2.7826 0.2740 2.6441
H 1.5921 -2.4489 -0.2878
H -0.6173 -2.1931 -1.1642
H -1.0091 0.0913 0.8130
H -3.1865 -0.3767 -0.0829
H -1.4471 0.2673 -2.2150
H -2.4204 2.5032 -1.6634
H -2.1774 2.1734 0.1130
H 0.0603 2.2451 -2.0269
H 0.2755 1.9149 -0.2458

Rotational constants (GHz): 1.837, 0.479, 0.423

**O=C(O)C(=O)/C=C\[C@H](O)F, C5H5FO4**

15
O=C(O)C(=O)/C=C\[C@H](O)F
O 1.1303 0.2392 1.5530
C 0.0786 -0.3295 1.6749
O -0.5975 -0.3850 2.8094
C -0.5967 -1.1360 0.5473
O -1.5568 -1.8118 0.8492
C 0.0153 -1.1607 -0.7995
C 0.3202 -0.0950 -1.5411
C 0.0938 1.3429 -1.1642
O 1.2121 1.9536 -0.6695
F -0.9435 1.3924 -0.2294
H -1.3759 -0.9433 2.6407
H 0.1679 -2.1554 -1.1969
H 0.7591 -0.2455 -2.5187
H -0.2409 1.9222 -2.0213
H 1.5341 1.4121 0.0662

Rotational constants (GHz): 2.073, 1.153, 0.940

**O=C(O)/C=C\[C@H](O)C(F)F, C5H6F2O3**

16
O=C(O)/C=C\[C@H](O)C(F)F
O 0.6855 -0.4419 -2.0564
C -0.5252 -0.4171 -1.9881
O -1.2994 -0.5111 -3.0794
C -1.3292 -0.2851 -0.7626
C -0.8105 0.0144 0.4333
C 0.6532 0.2526 0.7213
O 1.4534 -0.8929 0.5553
C 0.8472 0.6900 2.1555
F 0.2053 1.8735 2.3491
F 0.2949 -0.2042 3.0098
H -0.7032 -0.5961 -3.8343
H -2.3930 -0.4289 -0.8775
H -1.4918 0.0978 1.2701
H 1.0121 1.0729 0.0916
H 1.5030 -1.0306 -0.3988
H 1.8976 0.8066 2.4111

Rotational constants (GHz): 3.027, 0.669, 0.622

**O=C(O)/C=C/[C@H](O)CC(=O)O, C6H8O5**

19
O=C(O)/C=C/[C@H](O)CC(=O)O
O -0.9056 -3.3314 -2.6602
C -1.1075 -2.2288 -2.2165
O -2.2715 -1.5715 -2.4266
C -0.1372 -1.4740 -1.4060
C -0.3866 -0.2545 -0.9280
C 0.5768 0.5252 -0.0953
O 1.7626 -0.2148 0.0685
C -0.0591 0.8597 1.2531
C 0.8519 1.6984 2.1034
O 2.0087 1.9415 1.8567
O 0.2379 2.1558 3.2046
H -2.8101 -2.1646 -2.9638
H 0.8021 -1.9711 -1.2215
H -1.3382 0.2196 -1.1344
H 0.7887 1.4686 -0.6147
H 2.3684 0.3568 0.5526
H -0.2734 -0.0624 1.7967
H -1.0042 1.3894 1.1298
H 0.8965 2.6583 3.7018

Rotational constants (GHz): 3.238, 0.403, 0.373